Cube of single atoms of S and Zn, Zn9S10, computed:

Start (Å):
S (0.05, 0.08, -0.03); Zn (2.24, -0.02, 0.01); S (4.43, -0.05, -0.08); Zn (4.67, 1.91, -0.00); S (4.72, 4.14, 0.04); Zn (2.94, 4.66, -0.12); S (0.74, 4.70, 0.06); Zn (-0.08, 3.09, -0.08); S (-0.02, 0.12, 3.43); Zn (3.15, 0.10, 4.69); S (4.69, 0.84, 4.50); Zn (4.70, 3.01, 4.74); S (4.07, 4.71, 4.69); Zn (1.92, 4.63, 4.67); S (-0.00, 4.46, 4.68); Zn (-0.06, 2.21, 4.77); S (4.68, -0.05, 2.23); Zn (4.77, 4.61, 2.32); S (-0.00, 4.73, 2.36)

Relaxed: Zn9S10
Energy released: 1958 kJ/mol, ±2%

Relaxed positions (Å):
S -0.04 1.59 1.12
Zn 1.62 0.02 1.07
S 3.39 -0.72 -0.12
Zn 4.43 1.49 -0.28
S 4.14 3.30 -1.34
Zn 3.86 4.17 0.70
S 1.79 5.51 0.72
Zn 0.58 3.73 1.27
S 1.73 -0.63 3.30
Zn 3.70 0.48 3.28
S 4.45 2.06 4.63
Zn 2.64 3.37 5.04
S 3.39 5.44 4.58
Zn 1.90 5.61 2.97
S 0.36 2.96 4.82
Zn 0.48 1.25 3.34
S 4.88 -0.09 1.32
Zn 4.48 3.85 2.99
S -0.19 4.49 3.48